One bond to hydrogen stretched or pressed, calculated positions (nm) and forces (kJ/mol/nm, ±9). Atoms in the order of the SMILES, hydrogens last

molecule,bond,relaxed length (nm),length (nm),"force on H, away from its neighbour (kJ/mol/nm)",energy above the relaxed shape (kJ/mol)
O=C[C@@H]1C(=O)NC(=O)[C@H]1c1ccco1,C9–H18,0.1091,0.1201,-2542,15.4
CC(=O)OCNC(=O)CN,C1–H13,0.1088,0.0959,6183,35.4
N#C[C@@H](O)CC(=O)O,C5–H12,0.1091,0.1418,-4339,95.8
CSC(O)(O)CCN,O4–H12,0.0980,0.0863,7363,36.8

O=C[C@@H]1C(=O)NC(=O)[C@H]1c1ccco1:

O1: at (-0.2925, 0.0960, 0.0726); force (-20, 10, -16)
C2: at (-0.2583, 0.0724, -0.0403); force (-14, 3, 5)
C3: at (-0.1255, 0.0078, -0.0754); force (-17, -13, 95)
C4: at (-0.1511, -0.1194, -0.1554); force (-24, 6, -18)
O5: at (-0.2167, -0.1294, -0.2558); force (10, 3, 20)
N6: at (-0.0859, -0.2218, -0.0904); force (4, -21, -7)
C7: at (-0.0164, -0.1840, 0.0236); force (-21, 49, 98)
O8: at (0.0497, -0.2575, 0.0917); force (-2, -6, -23)
C9: at (-0.0415, -0.0345, 0.0451); force (-1209, 184, 1894)
C10: at (0.0848, 0.0409, 0.0624); force (-87, -17, 84)
C11: at (0.1389, 0.1105, 0.1651); force (1, 19, 7)
C12: at (0.2652, 0.1593, 0.1182); force (15, 5, -9)
C13: at (0.2775, 0.1154, -0.0092); force (17, 24, 30)
O14: at (0.1683, 0.0427, -0.0455); force (-28, -19, -28)
H15: at (-0.3225, 0.0955, -0.1265); force (-2, -1, 3)
H16: at (-0.0720, 0.0762, -0.1416); force (9, 13, 2)
H17: at (-0.0860, -0.3166, -0.1247); force (-4, 8, 4)
H18: at (-0.1062, -0.0229, 0.1456); force (1361, -236, -2134)
H19: at (0.0943, 0.1251, 0.2619); force (7, -6, -9)
H20: at (0.3365, 0.2190, 0.1721); force (4, -2, 1)
H21: at (0.3536, 0.1264, -0.0842); force (-1, -6, 0)

CC(=O)OCNC(=O)CN:

C1: at (0.0034, -0.3490, 0.0206); force (5819, -721, 438)
C2: at (0.0699, -0.2151, 0.0124); force (154, -29, -35)
O3: at (0.1370, -0.1758, -0.0799); force (-30, 11, 43)
O4: at (0.0444, -0.1409, 0.1218); force (-12, -22, -18)
C5: at (0.1048, -0.0102, 0.1198); force (-9, 5, -33)
N6: at (0.0444, 0.0765, 0.0250); force (2, 6, -9)
C7: at (-0.0574, 0.1597, 0.0595); force (-7, 10, 35)
O8: at (-0.0995, 0.1726, 0.1729); force (3, 0, -21)
C9: at (-0.1178, 0.2379, -0.0560); force (6, -22, -16)
N10: at (-0.0379, 0.2310, -0.1779); force (-4, 15, 4)
H11: at (0.0384, -0.4117, -0.0605); force (87, -4, 25)
H12: at (0.0241, -0.3953, 0.1168); force (107, -10, -13)
H13: at (-0.0915, -0.3371, 0.0139); force (-6121, 757, -437)
H14: at (0.2104, -0.0218, 0.0975); force (4, -1, 2)
H15: at (0.0880, 0.0295, 0.2191); force (-2, 4, 21)
H16: at (0.0663, 0.0682, -0.0730); force (3, 0, 8)
H17: at (-0.1364, 0.3387, -0.0188); force (-5, 12, 5)
H18: at (-0.2151, 0.1925, -0.0749); force (7, 3, 2)
H19: at (-0.0956, 0.2457, -0.2594); force (7, -1, 1)
H20: at (0.0332, 0.3029, -0.1784); force (-10, -13, -2)

N#C[C@@H](O)CC(=O)O:

N1: at (0.2655, -0.0891, 0.0693); force (-12, 18, 3)
C2: at (0.1763, -0.0158, 0.0749); force (-37, -67, -23)
C3: at (0.0591, 0.0746, 0.0831); force (-260, 258, -13)
O4: at (0.0740, 0.1871, 0.0009); force (57, -32, 1)
C5: at (-0.0687, -0.0038, 0.0539); force (-2700, 2140, 425)
C6: at (-0.0726, -0.0539, -0.0879); force (-297, 215, 70)
O7: at (-0.0066, -0.0092, -0.1785); force (48, -13, 23)
O8: at (-0.1604, -0.1535, -0.1039); force (25, 3, 54)
H9: at (0.0545, 0.1115, 0.1854); force (8, -3, 6)
H10: at (0.0714, 0.1549, -0.0902); force (-7, 13, 24)
H11: at (-0.0802, -0.0876, 0.1224); force (-213, 137, 61)
H12: at (-0.1797, 0.0826, 0.0719); force (3383, -2653, -589)
H13: at (-0.1584, -0.1780, -0.1973); force (6, -16, -41)

CSC(O)(O)CCN:

C1: at (0.0178, -0.2514, -0.1340); force (-1, -20, 4)
S2: at (0.0436, -0.0943, -0.2177); force (4, 21, 2)
C3: at (0.0541, 0.0193, -0.0745); force (-61, 34, -221)
O4: at (0.1369, -0.0387, 0.0206); force (1847, -2786, -6465)
O5: at (0.1081, 0.1392, -0.1243); force (17, -60, 38)
C6: at (-0.0836, 0.0545, -0.0197); force (8, -12, 62)
C7: at (-0.0779, 0.1513, 0.0979); force (66, -11, 66)
N8: at (-0.0113, 0.0884, 0.2132); force (-24, 62, -23)
H9: at (0.1018, -0.2738, -0.0691); force (-7, -4, 1)
H10: at (0.0100, -0.3269, -0.2119); force (6, 13, 8)
H11: at (-0.0747, -0.2510, -0.0766); force (-1, -1, -4)
H12: at (0.1142, -0.0048, 0.0967); force (-1781, 2777, 6586)
H13: at (0.1983, 0.1191, -0.1510); force (4, 8, -18)
H14: at (-0.1411, 0.0990, -0.1007); force (6, -5, -15)
H15: at (-0.1340, -0.0377, 0.0100); force (6, 2, -3)
H16: at (-0.0191, 0.2383, 0.0690); force (-17, -10, -1)
H17: at (-0.1789, 0.1856, 0.1213); force (-26, 9, -19)
H18: at (-0.0731, 0.0216, 0.2573); force (-16, -5, 17)
H19: at (0.0121, 0.1576, 0.2831); force (-29, -12, -14)